Computed heats of reaction (gas phase, 298.15 K, machine-learned potential, ±0.7 kcal/mol)

reaction,heat of reaction (kcal/mol),Gibbs energy of reaction (kcal/mol)
CP(C)(=O)C1CCCC1C=O + O (water) ⇌ CP(C)(=O)C1CCCC1C(O)O,-11.0,1.4